## Binding of pairs of molecules (computed, gas phase, best geometry found, against the relaxed molecules far apart, ±0.004 eV)

pair	interaction energy (eV)
SCCCCl with FC(F)F	-0.102
CCCC(=O)Br with CCO	-0.242
OC[C@@H]1CS1 with O=c1cccc[nH]1	-0.502